Bonds broken and formed, calculated (isolated molecules, 298.15 K, bond dissociation enthalpies in kcal/mol, machine-learned potential, ±0.6 kcal/mol)

N#Cc1ncccc1Cc1ccccc1 + CCl → Cc1ccccc1 + N#Cc1ncccc1CCl: ΔH 1.6 kcal/mol
  broken: C-C in N#Cc1ncccc1Cc1ccccc1 91.0, C-Cl in CCl 83.6
  formed: C-C in Cc1ccccc1 103.0, C-Cl in N#Cc1ncccc1CCl 70.0

NC(=O)c1ncccc1-c1ccccc1 + ClCl → NC(=O)c1ncccc1Cl + Clc1ccccc1: ΔH -16.4 kcal/mol
  broken: C-C in NC(=O)c1ncccc1-c1ccccc1 115.5, Cl-Cl in ClCl 57.8
  formed: C-Cl in NC(=O)c1ncccc1Cl 92.8, C-Cl in Clc1ccccc1 96.9

NC(=O)c1ncccc1C1CC1 + F → FC1CC1 + NC(=O)c1ccccn1: ΔH 13.3 kcal/mol
  broken: C-C in NC(=O)c1ncccc1C1CC1 112.4, F-H in F 136.3
  formed: C-F in FC1CC1 119.8, C-H in NC(=O)c1ccccn1 115.6

NC(=O)c1ncccc1Cc1ccccc1 + C → Cc1ccccc1 + Cc1cccnc1C(N)=O: ΔH 2.4 kcal/mol
  broken: C-C in NC(=O)c1ncccc1Cc1ccccc1 91.4, C-H in C 104.7
  formed: C-C in Cc1ccccc1 103.0, C-H in Cc1cccnc1C(N)=O 90.7

NC(=O)c1ncccc1Cl + C → Cc1ccnc(C(N)=O)c1Cl + [H][H]: ΔH 8.4 kcal/mol
  broken: C-H in NC(=O)c1ncccc1Cl 114.2, C-H in C 104.7
  formed: C-C in Cc1ccnc(C(N)=O)c1Cl 106.4, H-H in [H][H] 104.1